Conformers of OB(O)[C@@]1(O)NCCCO1 (computed, gas phase, atoms numbered as in the SMILES, hydrogens last, ±0.4 kJ/mol)

conformer	shape	energy above the lowest (kJ/mol)
1	H11-O1-B2-O3 -2°; O1-B2-O3-H12 -179°; O1-B2-C4-O5 33°; B2-C4-O5-H13 -42°; B2 on C4 equatorial; O5 on C4 axial	0.0
2	H11-O1-B2-O3 -1°; O1-B2-O3-H12 -180°; O1-B2-C4-O5 -179°; B2-C4-O5-H13 -136°; B2 on C4 axial; O5 on C4 equatorial; hydrogen bond O3-H···O5 2.10 Å	9.0
3	H11-O1-B2-O3 -2°; O1-B2-O3-H12 -176°; O1-B2-C4-O5 -82°; B2-C4-O5-H13 150°; hydrogen bond O3-H···O10 2.22 Å	12.9
4	H11-O1-B2-O3 -172°; O1-B2-O3-H12 177°; O1-B2-C4-O5 91°; B2-C4-O5-H13 -53°	15.1